Calculated geometry of N#CC(=O)/C=C\[C@H](O)CO, C6H7NO3 (isolated molecules, Å, at the energy minimum)

17
C6H7NO3
C -0.4188 -1.4582 0.8348
H -0.7593 -1.2798 1.8533
N 3.4138 2.8770 -1.4095
H -0.4358 -3.0393 -0.2992
C 2.6184 2.0897 -1.1153
O -2.4115 -0.4531 -0.0630
C -0.6182 0.9781 0.3832
C 0.5258 1.6340 0.1302
C -0.9995 -0.3857 -0.0846
H 0.6771 2.6307 0.5204
O 1.6934 -0.0458 -1.1092
H -2.6341 -1.3897 -0.0896
H -0.6170 -0.5582 -1.0954
H 0.6697 -1.4339 0.8049
H -1.3679 1.4652 0.9952
C 1.5939 1.0980 -0.7188
O -0.9299 -2.7290 0.4627

Rotational constants (GHz): 3.170, 0.642, 0.569